Computed proton affinities (gas phase, 298.15 K, from a machine-learned potential, ±0.6 kcal/mol)

COC(=O)C1CC(S)CCC1=O

| ion formed | atom | proton affinity (kcal/mol) |
| --- | --- | --- |
| COC(=[OH+])C1CC(S)CCC1=O | O | 210.5 |
| COC(=O)C1CC(S)CCC1=[OH+] | O | 210.1 |
| COC(=O)C1CC([SH2+])CCC1=O | S | 187.7 |

COC(=O)C1CC([N+](=O)[O-])CCC1=O

| ion formed | atom | proton affinity (kcal/mol) |
| --- | --- | --- |
| COC(=[OH+])C1CC([N+](=O)[O-])CCC1=O | O | 207.7 |
| COC(=O)C1CC([N+](=O)[O-])CCC1=[OH+] | O | 207.1 |

COC(=O)C1CC(c2ccccc2)CCC1=O

| ion formed | atom | proton affinity (kcal/mol) |
| --- | --- | --- |
| COC(=[OH+])C1CC(c2ccccc2)CCC1=O | O | 214.1 |
| COC(=O)C1CC(c2ccccc2)CCC1=[OH+] | O | 210.4 |

COC(=O)C1CCC(=O)C(Br)C1

| ion formed | atom | proton affinity (kcal/mol) |
| --- | --- | --- |
| COC(=O)C1CCC(=[OH+])C(Br)C1 | O | 201.9 |
| COC(=[OH+])C1CCC(=O)C(Br)C1 | O | 198.3 |
| C[OH+]C(=O)C1CCC(=O)C(Br)C1 | O | 175.9 |

COC(=O)C1CCC(=O)C(C#N)C1

| ion formed | atom | proton affinity (kcal/mol) |
| --- | --- | --- |
| COC(=O)C1CCC(=O)C(C#[NH+])C1 | N | 196.2 |
| COC(=[OH+])C1CCC(=O)C(C#N)C1 | O | 193.8 |
| C[OH+]C(=O)C1CCC(=O)C(C#N)C1 | O | 180.3 |

COC(=O)C1CCC(=O)C(C(C)=O)C1

| ion formed | atom | proton affinity (kcal/mol) |
| --- | --- | --- |
| COC(=O)C1CCC(=O)C(C(C)=[OH+])C1 | O | 210.4 |
| COC(=O)C1CCC(=[OH+])C(C(C)=O)C1 | O | 210.4 |
| COC(=[OH+])C1CCC(=O)C(C(C)=O)C1 | O | 203.5 |
| C[OH+]C(=O)C1CCC(=O)C(C(C)=O)C1 | O | 180.7 |

COC(=O)C1CCC(=O)C(C(C)C)C1

| ion formed | atom | proton affinity (kcal/mol) |
| --- | --- | --- |
| COC(=O)C1CCC(=[OH+])C(C(C)C)C1 | O | 206.2 |
| COC(=[OH+])C1CCC(=O)C(C(C)C)C1 | O | 197.4 |

COC(=O)C1CCC(=O)C(C(F)(F)F)C1

| ion formed | atom | proton affinity (kcal/mol) |
| --- | --- | --- |
| COC(=O)C1CCC(=[OH+])C(C(F)(F)F)C1 | O | 197.0 |
| COC(=[OH+])C1CCC(=O)C(C(F)(F)F)C1 | O | 191.1 |
| C[OH+]C(=O)C1CCC(=O)C(C(F)(F)F)C1 | O | 171.5 |

COC(=O)C1CCC(=O)C(C(N)=O)C1

| ion formed | atom | proton affinity (kcal/mol) |
| --- | --- | --- |
| COC(=O)C1CCC(=O)C(C(N)=[OH+])C1 | O | 220.8 |

COC(=O)C1CCC(=O)C(C)C1

| ion formed | atom | proton affinity (kcal/mol) |
| --- | --- | --- |
| COC(=[OH+])C1CCC(=O)C(C)C1 | O | 199.3 |

COC(=O)C1CCC(=O)C(C=O)C1

| ion formed | atom | proton affinity (kcal/mol) |
| --- | --- | --- |
| COC(=[OH+])C1CCC(=O)C(C=O)C1 | O | 210.4 |

COC(=O)C1CCC(=O)C(CN)C1

| ion formed | atom | proton affinity (kcal/mol) |
| --- | --- | --- |
| COC(=O)C1CCC(=O)C(C[NH3+])C1 | N | 234.7 |
| COC(=[OH+])C1CCC(=O)C(CN)C1 | O | 200.6 |